Computed positions (Å), relaxed molecules. Atoms in the order of the SMILES, hydrogens last

# O=C(F)C(=O)Br

Double bonds: O1=C2, C4=O5

O1: at (-0.16, 1.18, 1.27)
C2: at (-0.22, 0.11, 0.77)
F3: at (-0.65, -0.97, 1.40)
C4: at (0.17, -0.25, -0.67)
O5: at (0.08, -1.34, -1.11)
Br6: at (0.79, 1.26, -1.66)

# COC(=O)C/C=N\O

Double bonds: C3=O4, C6=N7

C1: at (0.68, 0.71, 2.80)
O2: at (0.91, 0.43, 1.41)
C3: at (-0.20, 0.14, 0.71)
O4: at (-1.30, 0.12, 1.19)
C5: at (0.15, -0.15, -0.72)
C6: at (-1.06, -0.46, -1.55)
N7: at (-1.04, -0.74, -2.79)
O8: at (0.28, -0.72, -3.27)
H9: at (0.01, 1.56, 2.90)
H10: at (0.25, -0.15, 3.29)
H11: at (1.66, 0.95, 3.21)
H12: at (0.69, 0.70, -1.14)
H13: at (0.85, -0.98, -0.76)
H14: at (-2.04, -0.45, -1.09)
H15: at (0.16, -0.95, -4.20)

# CP(C)CC(=O)/N=C/C=O

Double bonds: C5=O6, N7=C8, C9=O10

C1: at (-0.93, 0.07, 2.74)
P2: at (-1.85, -0.27, 1.19)
C3: at (-0.98, -1.79, 0.64)
C4: at (-1.09, 1.03, 0.07)
C5: at (0.38, 0.89, -0.09)
O6: at (1.20, 1.27, 0.72)
N7: at (0.77, 0.15, -1.24)
C8: at (1.60, 0.70, -2.03)
C9: at (2.06, -0.07, -3.22)
O10: at (2.82, 0.40, -4.03)
H11: at (-1.26, 1.01, 3.17)
H12: at (0.15, 0.10, 2.59)
H13: at (-1.17, -0.73, 3.45)
H14: at (0.10, -1.71, 0.73)
H15: at (-1.33, -2.61, 1.26)
H16: at (-1.24, -2.01, -0.39)
H17: at (-1.60, 0.95, -0.89)
H18: at (-1.32, 1.99, 0.52)
H19: at (2.01, 1.70, -1.88)
H20: at (1.65, -1.08, -3.30)

# Clc1ccc(-c2nccc([C@@H]3CO3)n2)cc1

Aromatic bonds: C2:C3, C2:C16, C3:C4, C4:C5, C5:C15, C6:N7, C6:N14, N7:C8, C8:C9, C9:C10, C10:N14, C15:C16

Cl1: at (-2.56, -4.61, -2.80)
C2: at (-1.97, -3.26, -1.90)
C3: at (-0.76, -2.68, -2.26)
C4: at (-0.30, -1.59, -1.53)
C5: at (-1.03, -1.09, -0.46)
C6: at (-0.53, 0.07, 0.31)
N7: at (-1.26, 0.48, 1.36)
C8: at (-0.80, 1.53, 2.04)
C9: at (0.37, 2.19, 1.69)
C10: at (1.06, 1.69, 0.59)
C11: at (2.33, 2.28, 0.12)
C12: at (3.46, 2.42, 1.05)
O13: at (2.67, 3.55, 0.68)
N14: at (0.61, 0.64, -0.10)
C15: at (-2.24, -1.69, -0.11)
C16: at (-2.72, -2.77, -0.84)
H17: at (-0.20, -3.07, -3.09)
H18: at (0.64, -1.12, -1.79)
H19: at (-1.39, 1.85, 2.88)
H20: at (0.73, 3.05, 2.23)
H21: at (2.53, 2.16, -0.93)
H22: at (4.47, 2.41, 0.66)
H23: at (3.34, 2.09, 2.07)
H24: at (-2.81, -1.30, 0.72)
H25: at (-3.66, -3.24, -0.58)

# C[S@@](=O)/C=C/C(=O)OCCC(=O)O

Double bonds: S2=O3, C4=C5, C6=O7, C11=O12

C1: at (-2.43, 3.74, 1.26)
S2: at (-1.48, 2.78, 2.46)
O3: at (-2.29, 1.60, 2.82)
C4: at (-0.25, 2.25, 1.29)
C5: at (-0.10, 0.95, 1.05)
C6: at (0.95, 0.50, 0.11)
O7: at (1.74, 1.22, -0.46)
O8: at (0.93, -0.83, -0.03)
C9: at (1.89, -1.36, -0.96)
C10: at (1.62, -2.84, -1.06)
C11: at (0.32, -3.12, -1.77)
O12: at (-0.25, -2.37, -2.51)
O13: at (-0.14, -4.35, -1.48)
H14: at (-2.78, 3.06, 0.48)
H15: at (-1.80, 4.53, 0.86)
H16: at (-3.27, 4.16, 1.81)
H17: at (0.39, 3.00, 0.85)
H18: at (-0.74, 0.22, 1.51)
H19: at (1.77, -0.86, -1.92)
H20: at (2.89, -1.16, -0.58)
H21: at (1.61, -3.31, -0.08)
H22: at (2.41, -3.32, -1.65)
H23: at (-0.96, -4.46, -1.99)

# CCC[C@@H](Br)CC(=O)O

Double bond: C7=O8

C1: at (0.65, 0.78, -2.84)
C2: at (1.19, 0.54, -1.44)
C3: at (0.06, 0.43, -0.42)
C4: at (0.53, 0.18, 1.00)
Br5: at (1.50, 1.74, 1.68)
C6: at (-0.60, -0.11, 1.97)
C7: at (-1.21, -1.47, 1.72)
O8: at (-0.75, -2.34, 1.04)
O9: at (-2.36, -1.61, 2.41)
H10: at (-0.02, -0.02, -3.15)
H11: at (0.09, 1.72, -2.88)
H12: at (1.46, 0.84, -3.57)
H13: at (1.86, 1.35, -1.15)
H14: at (1.77, -0.38, -1.42)
H15: at (-0.55, 1.34, -0.43)
H16: at (-0.58, -0.41, -0.69)
H17: at (1.26, -0.63, 1.03)
H18: at (-0.25, -0.10, 3.00)
H19: at (-1.38, 0.65, 1.90)
H20: at (-2.67, -2.51, 2.23)

# C/N=C(\[SiH3])COC(C)=O

Double bonds: N2=C3, C7=O9

C1: at (1.07, 2.25, 1.45)
N2: at (0.30, 1.03, 1.55)
C3: at (0.64, 0.01, 0.85)
Si4: at (2.14, -0.14, -0.30)
C5: at (-0.28, -1.18, 1.00)
O6: at (-1.51, -1.01, 0.27)
C7: at (-1.37, -0.93, -1.06)
C8: at (-2.69, -0.76, -1.75)
O9: at (-0.29, -0.99, -1.61)
H10: at (1.92, 2.20, 0.77)
H11: at (1.43, 2.51, 2.45)
H12: at (0.41, 3.05, 1.12)
H13: at (2.32, -1.55, -0.66)
H14: at (2.00, 0.71, -1.50)
H15: at (3.35, 0.30, 0.44)
H16: at (-0.60, -1.27, 2.04)
H17: at (0.19, -2.10, 0.66)
H18: at (-2.53, -0.77, -2.82)
H19: at (-3.37, -1.55, -1.45)
H20: at (-3.13, 0.19, -1.44)

# O=C(O)CCC(=O)C(=O)Cc1ccco1

Double bonds: O1=C2, C6=O7, C8=O9
Aromatic bonds: C11:C12, C11:O15, C12:C13, C13:C14, C14:O15

O1: at (-1.18, 0.75, -1.71)
C2: at (-1.31, 1.92, -1.50)
O3: at (-2.45, 2.59, -1.76)
C4: at (-0.25, 2.83, -0.93)
C5: at (0.98, 2.05, -0.53)
C6: at (0.70, 1.13, 0.63)
O7: at (-0.27, 1.23, 1.35)
C8: at (1.77, 0.08, 0.95)
O9: at (2.89, 0.23, 0.52)
C10: at (1.33, -1.09, 1.81)
C11: at (0.39, -1.95, 1.04)
C12: at (-0.96, -2.13, 1.07)
C13: at (-1.26, -3.08, 0.04)
C14: at (-0.08, -3.40, -0.53)
O15: at (0.94, -2.72, 0.06)
H16: at (-3.06, 1.94, -2.12)
H17: at (-0.01, 3.57, -1.69)
H18: at (-0.68, 3.36, -0.09)
H19: at (1.79, 2.71, -0.23)
H20: at (1.37, 1.45, -1.35)
H21: at (2.21, -1.64, 2.11)
H22: at (0.80, -0.70, 2.68)
H23: at (-1.64, -1.63, 1.73)
H24: at (-2.23, -3.46, -0.23)
H25: at (0.20, -4.06, -1.33)